Molecules relaxed and distorted: calculated positions (Å); atoms in the order of the SMILES, hydrogens last

FCC[C@H](Br)Cc1ccccc1

0.519 eV higher:
24
positions
F -0.105 -0.765 -3.284
C -1.360 -1.051 -2.756
C -1.342 -0.798 -1.270
C -0.357 -1.667 -0.512
Br -0.926 -3.544 -0.603
C -0.216 -1.282 0.956
C 0.389 0.089 1.112
C -0.360 1.157 1.602
C 0.203 2.424 1.728
C 1.524 2.639 1.355
C 2.281 1.581 0.862
C 1.717 0.316 0.744
H -2.080 -0.404 -3.253
H -1.582 -2.091 -2.987
H -2.348 -0.945 -0.869
H -1.011 0.454 -1.067
H 0.611 -1.660 -1.005
H 0.408 -2.023 1.455
H -1.200 -1.315 1.428
H -1.389 0.994 1.894
H -0.390 3.239 2.116
H 1.963 3.622 1.450
H 3.310 1.738 0.573
H 2.315 -0.504 0.367

Relaxed:
24
positions
F -0.105 -0.765 -3.284
C -1.360 -1.051 -2.756
C -1.342 -0.798 -1.270
C -0.357 -1.667 -0.512
Br -0.926 -3.544 -0.603
C -0.216 -1.282 0.956
C 0.389 0.089 1.112
C -0.360 1.157 1.602
C 0.203 2.424 1.728
C 1.524 2.639 1.355
C 2.281 1.581 0.862
C 1.717 0.316 0.744
H -2.080 -0.404 -3.253
H -1.582 -2.091 -2.987
H -2.348 -0.945 -0.869
H -1.066 0.246 -1.100
H 0.611 -1.660 -1.005
H 0.408 -2.023 1.455
H -1.200 -1.315 1.428
H -1.389 0.994 1.894
H -0.390 3.239 2.116
H 1.963 3.622 1.450
H 3.310 1.738 0.573
H 2.315 -0.504 0.367

C=Cc1cc([S@](C)=O)no1

0.207 eV higher:
17
positions
C 3.604 -0.543 -0.576
C 2.691 -0.231 0.331
C 1.245 -0.311 0.165
C 0.201 -0.041 0.989
C -0.936 -0.341 0.218
S -2.577 -0.185 0.794
C -3.181 0.734 -0.632
O -2.566 0.672 1.970
N -0.615 -0.786 -0.955
O 0.790 -0.773 -1.003
H 3.226 -0.925 -1.557
H 4.635 -0.451 -0.436
H 3.014 0.146 1.311
H 0.225 0.331 1.973
H -2.618 1.693 -0.619
H -3.018 0.162 -1.574
H -4.245 0.917 -0.457

Relaxed:
17
positions
C 3.590 -0.547 -0.590
C 2.697 -0.225 0.350
C 1.263 -0.325 0.174
C 0.223 -0.031 1.003
C -0.910 -0.340 0.216
S -2.603 -0.225 0.780
C -3.183 0.730 -0.625
O -2.563 0.668 1.958
N -0.598 -0.784 -0.973
O 0.793 -0.777 -1.008
H 3.279 -0.911 -1.559
H 4.647 -0.450 -0.399
H 3.016 0.138 1.317
H 0.239 0.357 2.005
H -2.639 1.671 -0.649
H -3.007 0.150 -1.529
H -4.245 0.900 -0.471

COc1ccc(/C(O)=C/C(=O)CN(C)C)cc1

Relaxed:
34
positions
C 3.883 -4.155 2.675
O 2.979 -4.005 1.596
C 2.273 -2.850 1.538
C 2.381 -1.813 2.459
C 1.597 -0.672 2.302
C 0.710 -0.546 1.236
C -0.094 0.675 1.099
O 0.041 1.535 2.100
C -0.918 0.945 0.039
C -1.659 2.172 -0.007
O -1.596 3.035 0.886
C -2.603 2.414 -1.168
N -2.205 1.760 -2.399
C -1.034 2.410 -2.963
C -3.298 1.778 -3.356
C 0.614 -1.603 0.320
C 1.382 -2.738 0.465
H 4.659 -3.388 2.648
H 3.362 -4.112 3.633
H 4.335 -5.133 2.551
H 3.060 -1.874 3.295
H 1.679 0.133 3.016
H -0.551 2.306 1.874
H -1.020 0.261 -0.785
H -3.574 2.018 -0.860
H -2.715 3.503 -1.278
H -1.228 3.464 -3.213
H -0.208 2.372 -2.254
H -0.730 1.889 -3.869
H -3.611 2.800 -3.615
H -4.155 1.247 -2.946
H -2.986 1.275 -4.270
H -0.074 -1.542 -0.511
H 1.310 -3.558 -0.235

2.479 eV higher:
34
positions
C 3.869 -4.175 2.712
O 3.004 -3.992 1.635
C 2.243 -2.794 1.565
C 2.461 -1.831 2.503
C 1.669 -0.684 2.244
C 0.729 -0.550 1.201
C -0.059 0.714 1.023
O 0.019 1.503 2.144
C -0.959 0.947 0.105
C -1.589 2.166 0.059
O -1.558 3.010 0.916
C -2.579 2.417 -1.134
N -2.223 1.778 -2.404
C -0.976 2.380 -2.956
C -3.342 1.779 -3.339
C 0.531 -1.576 0.366
C 1.294 -2.750 0.454
H 4.646 -3.405 2.614
H 3.307 -4.065 3.588
H 4.337 -5.152 2.490
H 3.072 -1.940 3.298
H 1.685 0.175 3.034
H -0.552 2.282 1.881
H -1.033 0.321 -0.734
H -3.538 2.049 -0.826
H -2.709 3.481 -1.277
H -1.281 3.463 -3.188
H -0.150 2.360 -2.232
H -0.822 1.825 -3.826
H -3.629 2.804 -3.533
H -4.125 1.313 -2.932
H -2.947 1.248 -4.245
H -0.003 -1.557 -0.526
H 1.284 -3.439 -0.192